Computed conformers (isolated molecules, atoms numbered as in the SMILES, hydrogens last, machine-learned potential, ±0.4 kJ/mol)

[SiH3]CC[C@@H]([SiH3])Br:

{"conformer": "1", "shape": "Si1-C2-C3-C4 179°; C2-C3-C4-Si5 176°", "relative_energy_kj_per_mol": 0.00}
{"conformer": "2", "shape": "Si1-C2-C3-C4 -59°; C2-C3-C4-Si5 -179°", "relative_energy_kj_per_mol": 1.54}
{"conformer": "3", "shape": "Si1-C2-C3-C4 -178°; C2-C3-C4-Si5 -55°", "relative_energy_kj_per_mol": 1.77}
{"conformer": "4", "shape": "Si1-C2-C3-C4 177°; C2-C3-C4-Si5 69°", "relative_energy_kj_per_mol": 1.95}
{"conformer": "5", "shape": "Si1-C2-C3-C4 59°; C2-C3-C4-Si5 63°", "relative_energy_kj_per_mol": 4.60}

C#C[C@@H](Cl)CCC(=C)C:

{"conformer": "1", "shape": "C2-C3-C5-C6 175°; C3-C5-C6-C7 -59°; C5-C6-C7-C8 112°", "relative_energy_kj_per_mol": 0.00}
{"conformer": "2", "shape": "C2-C3-C5-C6 63°; C3-C5-C6-C7 61°; C5-C6-C7-C8 -114°", "relative_energy_kj_per_mol": 0.49}
{"conformer": "3", "shape": "C2-C3-C5-C6 -59°; C3-C5-C6-C7 178°; C5-C6-C7-C8 -1°", "relative_energy_kj_per_mol": 3.41}
{"conformer": "4", "shape": "C2-C3-C5-C6 63°; C3-C5-C6-C7 179°; C5-C6-C7-C8 2°", "relative_energy_kj_per_mol": 3.49}
{"conformer": "5", "shape": "C2-C3-C5-C6 64°; C3-C5-C6-C7 69°; C5-C6-C7-C8 13°", "relative_energy_kj_per_mol": 3.75}

C#C[C@@H](Cl)CCCc1ccccc1:

{"conformer": "1", "shape": "C2-C3-C5-C6 -179°; C3-C5-C6-C7 -56°; C5-C6-C7-C8 -56°; C6-C7-C8-C9 116°", "relative_energy_kj_per_mol": 0.00}
{"conformer": "2", "shape": "C2-C3-C5-C6 -58°; C3-C5-C6-C7 179°; C5-C6-C7-C8 -63°; C6-C7-C8-C9 107°", "relative_energy_kj_per_mol": 0.21}
{"conformer": "3", "shape": "C2-C3-C5-C6 62°; C3-C5-C6-C7 180°; C5-C6-C7-C8 -64°; C6-C7-C8-C9 104°", "relative_energy_kj_per_mol": 0.32}
{"conformer": "4", "shape": "C2-C3-C5-C6 57°; C3-C5-C6-C7 59°; C5-C6-C7-C8 56°; C6-C7-C8-C9 64°", "relative_energy_kj_per_mol": 0.45}
{"conformer": "5", "shape": "C2-C3-C5-C6 64°; C3-C5-C6-C7 180°; C5-C6-C7-C8 -178°; C6-C7-C8-C9 90°", "relative_energy_kj_per_mol": 1.26}

C#C[C@@H](Cl)CCOC(F)(F)F:

{"conformer": "1", "shape": "C2-C3-C5-C6 176°; C3-C5-C6-O7 -60°; C5-C6-O7-C8 -180°; C6-O7-C8-F9 61°", "relative_energy_kj_per_mol": 0.00}
{"conformer": "2", "shape": "C2-C3-C5-C6 61°; C3-C5-C6-O7 62°; C5-C6-O7-C8 180°; C6-O7-C8-F9 -61°", "relative_energy_kj_per_mol": 0.72}
{"conformer": "3", "shape": "C2-C3-C5-C6 175°; C3-C5-C6-O7 -58°; C5-C6-O7-C8 -102°; C6-O7-C8-F9 176°", "relative_energy_kj_per_mol": 3.44}
{"conformer": "4", "shape": "C2-C3-C5-C6 62°; C3-C5-C6-O7 59°; C5-C6-O7-C8 102°; C6-O7-C8-F9 -56°", "relative_energy_kj_per_mol": 4.53}
{"conformer": "5", "shape": "C2-C3-C5-C6 -59°; C3-C5-C6-O7 177°; C5-C6-O7-C8 179°; C6-O7-C8-F9 60°", "relative_energy_kj_per_mol": 4.59}